Calculated geometry and vibrations (gas phase, Å, at the energy minimum)

N#C[C@H]1CO[C@H]2N[C@@H](S)[C@H]2C1, C7H10N2OS:

Vibrational wavenumbers, cm⁻¹: 64, 82, 136, 196, 222, 265, 328, 370, 374, 392, 450, 485, 539, 554, 620, 659, 707, 793, 865, 880, 908, 964, 967, 996, 1045, 1071, 1093, 1103, 1113, 1125, 1161, 1195, 1224, 1251, 1294, 1307, 1321, 1336, 1340, 1355, 1371, 1379, 1392, 1419, 1505, 1514, 2292, 2696, 3024, 3025, 3051, 3076, 3081, 3093, 3124, 3127, 3554
Zero-point energy: 442 kJ/mol
Entropy at 298.15 K (vibrations below 60 cm^-1 counted as 60): 412.2 J/(mol K)
Rotational constants (GHz): 1.828, 0.639, 0.563

21
N#C[C@H]1CO[C@H]2N[C@@H](S)[C@H]2C1 C7H10N2OS
N -3.7819 -1.3005 -0.8912
C -2.8476 -0.8025 -0.4253
C -1.6544 -0.1951 0.1598
C -0.8654 -1.2563 0.9719
O 0.5327 -1.0423 0.8942
C 0.8481 0.3302 1.0812
N 2.2177 0.6227 0.7520
C 1.8730 0.9989 -0.6251
S 2.3054 -0.1798 -1.9250
C 0.3866 1.1185 -0.1606
C -0.7458 0.4354 -0.9045
H -1.9968 0.5960 0.8304
H -1.1974 -1.2443 2.0140
H -1.0388 -2.2478 0.5618
H 0.5258 0.6468 2.0778
H 2.8953 -0.1156 0.8856
H 2.3324 1.9305 -0.9519
H 1.7418 -1.2442 -1.3398
H 0.1484 2.1543 0.0760
H -1.3110 1.1371 -1.5146
H -0.3681 -0.3420 -1.5668

CC[C@H]1CC(=O)N(S)C1, C6H11NOS:

Vibrational wavenumbers, cm⁻¹: 70, 74, 105, 141, 179, 201, 237, 248, 335, 406, 462, 533, 587, 637, 750, 790, 870, 919, 948, 965, 994, 1008, 1051, 1094, 1137, 1176, 1200, 1222, 1246, 1273, 1282, 1313, 1337, 1372, 1404, 1419, 1423, 1474, 1496, 1510, 1514, 1534, 1752, 2641, 3010, 3023, 3038, 3039, 3047, 3065, 3095, 3112, 3121, 3132
Zero-point energy: 437 kJ/mol
Entropy at 298.15 K (vibrations below 60 cm^-1 counted as 60): 414.6 J/(mol K)
Rotational constants (GHz): 3.077, 0.778, 0.640

20
CC[C@H]1CC(=O)N(S)C1 C6H11NOS
C -1.8957 -0.1893 1.9607
C -1.1816 0.7388 0.9886
C 0.1275 0.1596 0.4801
C -0.0139 -1.1182 -0.3508
C 1.1134 -1.0533 -1.3617
O 1.4625 -1.9106 -2.1492
N 1.6576 0.1968 -1.2777
S 2.7530 0.7592 -2.4621
C 0.8773 1.1113 -0.4613
H -2.8314 0.2470 2.3055
H -2.1274 -1.1454 1.4915
H -1.2756 -0.3886 2.8349
H -0.9851 1.6985 1.4729
H -1.8284 0.9479 0.1322
H 0.7807 -0.0527 1.3300
H -0.9533 -1.1307 -0.9099
H 0.0453 -2.0398 0.2219
H 2.5624 -0.3249 -3.2356
H 1.5252 1.8036 0.0740
H 0.1874 1.6908 -1.0838

C=C(C)CN(C=O)CCC, C8H15NO:

Vibrational wavenumbers, cm⁻¹: 24, 40, 55, 75, 150, 168, 193, 259, 275, 286, 350, 398, 410, 432, 477, 571, 655, 716, 793, 836, 871, 900, 916, 922, 970, 1001, 1024, 1047, 1059, 1078, 1112, 1136, 1210, 1263, 1304, 1312, 1324, 1370, 1381, 1401, 1417, 1427, 1429, 1453, 1474, 1480, 1488, 1493, 1500, 1503, 1508, 1515, 1709, 1742, 2983, 3030, 3034, 3037, 3042, 3050, 3076, 3088, 3095, 3108, 3112, 3124, 3132, 3141, 3230
Zero-point energy: 581 kJ/mol
Entropy at 298.15 K (vibrations below 60 cm^-1 counted as 60): 451.7 J/(mol K)
Rotational constants (GHz): 1.546, 1.022, 0.716

25
C=C(C)CN(C=O)CCC C8H15NO
C 0.7574 -1.1273 -2.4657
C 1.2670 -0.7737 -1.2848
C 2.2611 -1.6112 -0.5402
C 0.8744 0.5229 -0.6295
N 0.3173 0.3161 0.6972
C 0.9800 0.7821 1.7840
O 2.0359 1.3854 1.7634
C -0.9252 -0.4199 0.8262
C -2.1218 0.3057 0.2211
C -2.3469 1.6775 0.8374
H 0.0380 -0.5003 -2.9757
H 1.0588 -2.0420 -2.9573
H 3.1699 -1.0412 -0.3425
H 2.5189 -2.5069 -1.1004
H 1.8637 -1.9112 0.4309
H 0.1561 1.0572 -1.2536
H 1.7498 1.1564 -0.4887
H 0.4515 0.5543 2.7217
H -0.8090 -1.4003 0.3577
H -1.0965 -0.5820 1.8916
H -1.9897 0.3938 -0.8587
H -3.0004 -0.3244 0.3704
H -3.2152 2.1670 0.4002
H -1.4834 2.3238 0.6825
H -2.5117 1.5982 1.9127

C1CS[C@H]2SCO[C@H]2C1, C6H10OS2:

Vibrational wavenumbers, cm⁻¹: 118, 133, 194, 243, 317, 346, 377, 389, 486, 549, 616, 673, 707, 754, 825, 853, 885, 922, 945, 966, 983, 1065, 1067, 1099, 1133, 1146, 1207, 1217, 1235, 1273, 1293, 1319, 1324, 1344, 1358, 1385, 1412, 1468, 1487, 1494, 1525, 3034, 3042, 3048, 3052, 3076, 3082, 3089, 3101, 3116, 3132
Zero-point energy: 412 kJ/mol
Entropy at 298.15 K (vibrations below 60 cm^-1 counted as 60): 374.3 J/(mol K)
Rotational constants (GHz): 1.895, 1.124, 0.877

19
C1CS[C@H]2SCO[C@H]2C1 C6H10OS2
C 1.4490 -0.7814 0.9132
C 0.4437 -1.9165 0.8129
S -0.1494 -2.1419 -0.8758
C -0.6977 -0.4708 -1.2350
S -2.2599 0.0171 -0.4341
C -1.7092 1.7712 -0.4042
O -0.4568 1.8465 -1.0483
C 0.2728 0.6432 -0.8421
C 0.7996 0.5575 0.5835
H 2.2852 -0.9781 0.2389
H 1.8491 -0.7443 1.9282
H -0.4076 -1.7409 1.4719
H 0.8913 -2.8728 1.0789
H -0.8381 -0.4519 -2.3142
H -2.4023 2.3986 -0.9562
H -1.6496 2.1015 0.6337
H 1.1002 0.6663 -1.5519
H -0.0272 0.7216 1.2776
H 1.5070 1.3751 0.7231

[O-][N+]#CCl, CClNO:

Vibrational wavenumbers, cm⁻¹: 144, 438, 459, 653, 1364, 2304
Zero-point energy: 32 kJ/mol
Entropy at 298.15 K (vibrations below 60 cm^-1 counted as 60): 276.9 J/(mol K)
Rotational constants (GHz): 338.544, 2.600, 2.580

4
[O-][N+]#CCl CClNO
O 1.4106 -1.0206 -0.6838
N 0.4950 -0.3888 -0.2259
C -0.4307 0.0861 0.3139
Cl -1.4749 1.3232 0.5958

C[P@](C[N+](=O)[O-])n1cc(/C=N/O)nc1OC(=O)[C@H]1CCCN1, C11H16N5O5P:

Vibrational wavenumbers, cm⁻¹: 9, 24, 27, 40, 42, 47, 66, 80, 90, 100, 124, 144, 145, 163, 192, 220, 228, 240, 273, 287, 314, 343, 352, 374, 404, 412, 431, 471, 500, 563, 575, 586, 636, 652, 676, 709, 713, 726, 756, 771, 780, 786, 835, 848, 852, 872, 897, 917, 930, 934, 942, 952, 959, 980, 994, 1003, 1030, 1074, 1119, 1125, 1162, 1180, 1194, 1203, 1209, 1230, 1244, 1249, 1268, 1293, 1301, 1331, 1336, 1342, 1344, 1370, 1374, 1394, 1415, 1444, 1449, 1460, 1464, 1471, 1495, 1513, 1532, 1582, 1599, 1607, 1685, 1808, 2987, 3045, 3057, 3072, 3074, 3098, 3106, 3125, 3136, 3139, 3144, 3149, 3180, 3298, 3542, 3842
Zero-point energy: 765 kJ/mol
Entropy at 298.15 K (vibrations below 60 cm^-1 counted as 60): 662.9 J/(mol K)
Rotational constants (GHz): 0.321, 0.168, 0.125

38
C[P@](C[N+](=O)[O-])n1cc(/C=N/O)nc1OC(=O)[C@H]1CCCN1 C11H16N5O5P
C -2.6869 0.2884 2.8947
P -1.3397 -0.4292 1.9023
C 0.1271 -0.1410 2.9993
N 0.0723 1.1178 3.7785
O -0.4803 1.0734 4.8704
O 0.5295 2.1250 3.2604
N -1.1414 0.8099 0.7080
C -1.2587 2.1938 0.7862
C -0.9707 2.6707 -0.4593
C -0.9452 4.0387 -0.9455
N -1.2740 4.9995 -0.1716
O -1.1719 6.2213 -0.8436
N -0.6675 1.6270 -1.3235
C -0.7811 0.5678 -0.5937
O -0.6410 -0.6997 -1.0775
C 0.4876 -1.3788 -0.7091
O 1.2551 -0.9709 0.1183
C 0.5889 -2.6772 -1.4740
C 0.8199 -2.3939 -2.9838
C 2.1537 -3.0852 -3.2931
C 2.8374 -3.1228 -1.9369
N 1.7236 -3.4829 -1.0562
H -3.5909 0.2738 2.2888
H -2.4967 1.3012 3.2441
H -2.8380 -0.3517 3.7634
H 0.1641 -0.9530 3.7206
H 1.0125 -0.1194 2.3704
H -1.5053 2.7064 1.6960
H -0.6407 4.2131 -1.9727
H -1.4231 6.8528 -0.1662
H -0.3511 -3.2069 -1.3099
H -0.0022 -2.7700 -3.5857
H 0.8875 -1.3212 -3.1605
H 1.9825 -4.1034 -3.6384
H 2.7304 -2.5533 -4.0463
H 3.6268 -3.8683 -1.8713
H 3.2616 -2.1396 -1.6980
H 1.9458 -3.3123 -0.0844